Conformers, calculated (isolated molecules, atoms numbered as in the SMILES, hydrogens last, from a machine-learned potential, ±0.1 kcal/mol)

**FC(F)(F)O[C@H](c1ccccc1)[C@@H]1CO1**

conformer	shape	energy above the lowest (kcal/mol)
1	F1-C2-O5-C6 55°; C2-O5-C6-C7 -95°; O5-C6-C7-C8 135°; O5-C6-C13-C14 150°	0.00
2	F1-C2-O5-C6 -64°; C2-O5-C6-C7 -110°; O5-C6-C7-C8 -21°; O5-C6-C13-C14 -93°	0.11
3	F1-C2-O5-C6 57°; C2-O5-C6-C7 -97°; O5-C6-C7-C8 -43°; O5-C6-C13-C14 18°	0.27
4	F1-C2-O5-C6 -179°; C2-O5-C6-C7 -129°; O5-C6-C7-C8 -45°; O5-C6-C13-C14 147°	0.35

**CC(C)(C=O)[C@]12S[C@H]1C[C@H](O)[C@H](C(=O)OCO)[C@H]2/C=C/CO**

conformer	shape	energy above the lowest (kcal/mol)
1	C1-C2-C4-O5 -16°; C1-C2-C6-S7 173°; C9-C10-O11-H34 -177°; C10-C12-C13-O14 -33°; C12-C13-O15-C16 170°; hydrogen bond O11-H···O14 2.02 Å; hydrogen bond O17-H···O22 1.86 Å	0.00
2	C1-C2-C4-O5 -1°; C1-C2-C6-S7 -80°; C9-C10-O11-H34 -172°; C10-C12-C13-O14 -47°; C12-C13-O15-C16 172°; hydrogen bond O11-H···O14 2.03 Å; hydrogen bond O17-H···O22 1.94 Å	2.38
3	C1-C2-C4-O5 -171°; C1-C2-C6-S7 161°; C9-C10-O11-H34 -172°; C10-C12-C13-O14 -49°; C12-C13-O15-C16 176°; hydrogen bond O11-H···O14 2.06 Å; hydrogen bond O17-H···O14 2.22 Å; hydrogen bond O22-H···O5 2.20 Å	2.72
4	C1-C2-C4-O5 108°; C1-C2-C6-S7 54°; C9-C10-O11-H34 -171°; C10-C12-C13-O14 -47°; C12-C13-O15-C16 171°; hydrogen bond O11-H···O14 2.03 Å	3.26
5	C1-C2-C4-O5 -21°; C1-C2-C6-S7 171°; C9-C10-O11-H34 -173°; C10-C12-C13-O14 -41°; C12-C13-O15-C16 163°; hydrogen bond O11-H···O14 2.09 Å; hydrogen bond O22-H···O17 2.11 Å	3.46

**CC(C)(C=O)[C@]12S[C@H]1C[C@H](O)[C@H](C(=O)OCO)[C@@H]2/C=C/CO**

conformer	shape	energy above the lowest (kcal/mol)
1	C1-C2-C4-O5 18°; C1-C2-C6-S7 -80°; C9-C10-O11-H34 177°; C10-C12-C13-O14 170°; C12-C13-O15-C16 -166°; hydrogen bond O17-H···O22 1.83 Å	0.00
2	C1-C2-C4-O5 -99°; C1-C2-C6-S7 59°; C9-C10-O11-H34 179°; C10-C12-C13-O14 -81°; C12-C13-O15-C16 -175°; hydrogen bond O17-H···O14 2.26 Å; hydrogen bond O22-H···O5 2.15 Å	4.04
3	C1-C2-C4-O5 -100°; C1-C2-C6-S7 34°; C9-C10-O11-H34 -82°; C10-C12-C13-O14 -31°; C12-C13-O15-C16 173°; hydrogen bond O11-H···O14 1.90 Å; hydrogen bond O22-H···O5 2.09 Å	6.34
4	C1-C2-C4-O5 105°; C1-C2-C6-S7 146°; C9-C10-O11-H34 180°; C10-C12-C13-O14 172°; C12-C13-O15-C16 -177°	8.28
5	C1-C2-C4-O5 -149°; C1-C2-C6-S7 -85°; C9-C10-O11-H34 57°; C10-C12-C13-O14 -65°; C12-C13-O15-C16 165°; hydrogen bond O17-H···O22 1.96 Å	8.72

**CC(C)(C=O)[C@]12S[C@H]1C[C@H](O)[C@H](C(=O)OCO)[C@@H]2/C=C\CO**

conformer	shape	energy above the lowest (kcal/mol)
1	C1-C2-C4-O5 -171°; C1-C2-C6-S7 -93°; C9-C10-O11-H34 163°; C10-C12-C13-O14 -142°; C12-C13-O15-C16 179°; hydrogen bond O22-H···O14 2.03 Å	0.00
2	C1-C2-C4-O5 -170°; C1-C2-C6-S7 -88°; C9-C10-O11-H34 174°; C10-C12-C13-O14 0°; C12-C13-O15-C16 177°; hydrogen bond O11-H···O14 2.04 Å; hydrogen bond O17-H···O14 2.24 Å	0.27
3	C1-C2-C4-O5 -28°; C1-C2-C6-S7 142°; C9-C10-O11-H34 165°; C10-C12-C13-O14 -155°; C12-C13-O15-C16 176°; hydrogen bond O22-H···O14 2.04 Å	3.16
4	C1-C2-C4-O5 109°; C1-C2-C6-S7 24°; C9-C10-O11-H34 -179°; C10-C12-C13-O14 164°; C12-C13-O15-C16 -172°; hydrogen bond O17-H···O14 2.22 Å	3.82
5	C1-C2-C4-O5 -94°; C1-C2-C6-S7 56°; C9-C10-O11-H34 177°; C10-C12-C13-O14 -73°; C12-C13-O15-C16 178°; hydrogen bond O17-H···O14 2.25 Å	7.13

**CC(C)(C=O)[C@]12S[C@H]1C[C@@H](O)[C@H](C(=O)OCO)[C@H]2/C=C/CO**

conformer	shape	energy above the lowest (kcal/mol)
1	C1-C2-C4-O5 -14°; C1-C2-C6-S7 176°; C9-C10-O11-H34 -167°; C10-C12-C13-O14 -28°; C12-C13-O15-C16 173°; hydrogen bond O11-H···O14 2.27 Å; hydrogen bond O17-H···O22 1.91 Å	0.00
2	C1-C2-C4-O5 -144°; C1-C2-C6-S7 -91°; C9-C10-O11-H34 61°; C10-C12-C13-O14 -66°; C12-C13-O15-C16 169°; hydrogen bond O17-H···O22 1.89 Å	1.90
3	C1-C2-C4-O5 116°; C1-C2-C6-S7 21°; C9-C10-O11-H34 -70°; C10-C12-C13-O14 -62°; C12-C13-O15-C16 179°; hydrogen bond O17-H···O14 2.20 Å	3.96
4	C1-C2-C4-O5 -68°; C1-C2-C6-S7 44°; C9-C10-O11-H34 66°; C10-C12-C13-O14 -60°; C12-C13-O15-C16 178°; hydrogen bond O17-H···O14 2.18 Å	5.26
5	C1-C2-C4-O5 -144°; C1-C2-C6-S7 -91°; C9-C10-O11-H34 58°; C10-C12-C13-O14 -73°; C12-C13-O15-C16 -176°	5.50

**NCCC(=S)[N+](=O)[O-]**

conformer	shape	energy above the lowest (kcal/mol)
1	H9-N1-C2-C3 53°; N1-C2-C3-C4 57°; C2-C3-C4-S5 -122°; C3-C4-N6-O7 74°	0.00
2	H9-N1-C2-C3 -172°; N1-C2-C3-C4 52°; C2-C3-C4-S5 -127°; C3-C4-N6-O7 -139°	0.42
3	H9-N1-C2-C3 68°; N1-C2-C3-C4 -65°; C2-C3-C4-S5 -97°; C3-C4-N6-O7 61°	0.83
4	H9-N1-C2-C3 -60°; N1-C2-C3-C4 179°; C2-C3-C4-S5 113°; C3-C4-N6-O7 122°	1.02
5	H9-N1-C2-C3 -76°; N1-C2-C3-C4 177°; C2-C3-C4-S5 -81°; C3-C4-N6-O7 139°	1.37

14
NCCC(=S)[N+](=O)[O-] conformer 1, 0.00 kcal/mol
N 1.2261 -0.7308 -1.2806
C -0.1559 -0.3056 -1.1933
C -0.8611 -0.5567 0.1553
C -0.1524 0.0931 1.2934
S 0.4670 -0.5441 2.6232
N -0.0113 1.5634 1.0686
O -1.0231 2.2271 1.2112
O 1.0862 1.9685 0.7283
H 1.3348 -1.7002 -1.0161
H 1.8174 -0.1764 -0.6756
H -0.1993 0.7565 -1.4355
H -0.7342 -0.8227 -1.9581
H -0.9195 -1.6221 0.3686
H -1.8750 -0.1499 0.1106

14
NCCC(=S)[N+](=O)[O-] conformer 2, 0.42 kcal/mol
N -0.3559 -1.5401 0.7204
C -1.0729 -0.3287 0.3427
C -0.1618 0.8814 0.5293
C 1.1531 0.7174 -0.1644
S 2.6285 0.8714 0.4286
N 0.9940 0.4200 -1.6343
O 1.7214 -0.4049 -2.1432
O 0.1217 1.0667 -2.2028
H -0.8860 -2.3647 0.4775
H -0.1973 -1.5705 1.7189
H -1.3551 -0.4135 -0.7056
H -1.9908 -0.1486 0.9110
H 0.0552 1.0414 1.5838
H -0.6540 1.7727 0.1383

14
NCCC(=S)[N+](=O)[O-] conformer 3, 0.83 kcal/mol
N 0.7030 1.4771 0.7869
C 1.2958 0.2057 0.4302
C 0.5623 -0.6423 -0.6356
C -0.7784 -1.0872 -0.1624
S -1.2060 -2.4783 0.5037
N -1.8283 -0.0279 -0.3353
O -2.0288 0.3277 -1.4850
O -2.3869 0.3931 0.6604
H -0.1760 1.3697 1.2727
H 0.5458 2.0623 -0.0216
H 2.3011 0.3860 0.0503
H 1.3996 -0.3917 1.3356
H 1.1518 -1.5318 -0.8485
H 0.4449 -0.0623 -1.5514

14
NCCC(=S)[N+](=O)[O-] conformer 4, 1.02 kcal/mol
N 1.0345 -1.2761 -1.6419
C 0.0186 -0.7645 -0.7437
C 0.5739 -0.0091 0.4812
C -0.5229 0.5048 1.3473
S -0.9418 0.0806 2.8314
N -1.3322 1.5571 0.6415
O -2.5245 1.3666 0.5084
O -0.7004 2.5253 0.2452
H 1.6046 -0.5277 -2.0112
H 1.6512 -1.9197 -1.1653
H -0.6393 -0.1060 -1.3120
H -0.5903 -1.5996 -0.3978
H 1.1979 -0.6689 1.0797
H 1.1707 0.8371 0.1373